**Reaction thermochemistry, calculated (gas phase, 298.15 K, ±0.04 eV)**

reaction                                                                                   type                                                ΔH (eV)  ΔG (eV)
C=CC(C=O)OC=Cc1ccc([N+](=O)[O-])cc1 + C → C=C + CC(C=O)OC=Cc1ccc([N+](=O)[O-])cc1          exchange of groups with methane                     0.119    0.087
C=CC(C=O)OC=Cc1ccc([N+](=O)[O-])cc1 + O → O=CC(CCO)OC=Cc1ccc([N+](=O)[O-])cc1              addition of water to the C=C bond                   -0.469   0.013
C=CC(C=O)OC=Cc1ccc([N+](=O)[O-])cc1 + BrBr → C=CC(C=O)OC(Br)C(Br)c1ccc([N+](=O)[O-])cc1    addition of bromine to the C=C bond                 -1.018   -0.481
C=CC(C=O)OC=Cc1ccc([N+](=O)[O-])cc1 + NO → C=CC(C=NO)OC=Cc1ccc([N+](=O)[O-])cc1 + O        oxime formation                                     -0.592   -0.516
C=CC(C=O)OC=Cc1ccc([N+](=O)[O-])cc1 + ClCl → C=CC(C=O)OC=Cc1ccc([N+](=O)[O-])c(Cl)c1 + Cl  chlorination of the aromatic ring                   -0.973   -0.929
C=CC(C=O)OC=Cc1ccc([N+](=O)[O-])cc1 + 3 [H][H] → C=CC(C=O)OC=Cc1ccc(N)cc1 + 2 O            reduction of the nitro group with hydrogen          -4.663   -4.549
C=CC(C=O)OC=Cc1ccc([N+](=O)[O-])cc1 + C#N → C=CC(OC=Cc1ccc([N+](=O)[O-])cc1)C(O)C#N        addition of hydrogen cyanide to the carbonyl group  -0.646   -0.137
C=CC(C=O)OC=Cc1ccc([N+](=O)[O-])cc1 + Br → C=CC(C=O)OC(Br)Cc1ccc([N+](=O)[O-])cc1          addition of hydrogen bromide to the C=C bond        -0.684   -0.191